Reaction energies (computed, gas phase, 298.15 K, from a machine-learned potential, ±3 kJ/mol):

| reaction | type | reaction enthalpy (kJ/mol) |
| --- | --- | --- |
| OCc1cocn1 + O[N+](=O)[O-] (nitric acid) ⇌ O=[N+]([O-])c1ocnc1CO + O (water) | nitration of the aromatic ring with nitric acid | -95.7 |
| COC(=O)C1CCCC(F)O1 + ClCl (chlorine) ⇌ O=C(OCCl)C1CCCC(F)O1 + Cl (hydrogen chloride) | chlorination of a saturated carbon | -117.6 |
| CS(=O)C(C)(O)O + ClCl (chlorine) ⇌ CS(=O)C(O)(O)CCl + Cl (hydrogen chloride) | chlorination of a saturated carbon | -103.4 |
| CC(N=O)B(O)O + C (methane) ⇌ CC (ethane) + O=NCB(O)O | exchange of groups with methane | 16.0 |
| COC(O)CN(C)C ⇌ COC(=O)CN(C)C + [H][H] (hydrogen) | loss of hydrogen from the alcohol | 20.4 |
| C#Cc1cccc(NCCc2ccccc2)c1 + C (methane) ⇌ C#Cc1cccc(NCC)c1 + Cc1ccccc1 (toluene) | exchange of groups with methane | 17.8 |
| COC(=O)CC=CC(=O)CCc1ccccc1 + Cl (hydrogen chloride) ⇌ COC(=O)CC(Cl)CC(=O)CCc1ccccc1 | addition of hydrogen chloride to the C=C bond | -61.5 |
| C=CC1CCCCC1NC(C)=O + Cl (hydrogen chloride) ⇌ CC(=O)NC1CCCCC1C(C)Cl | addition of hydrogen chloride to the C=C bond | -65.0 |
| NC=C(c1ccccc1)C1CC1 + C (methane) ⇌ CC1CC1 (methylcyclopropane) + NC=Cc1ccccc1 | exchange of groups with methane | 22.7 |
| COC(=O)c1ccc(CO)cn1 + ClCl (chlorine) ⇌ O=C(OCCl)c1ccc(CO)cn1 + Cl (hydrogen chloride) | chlorination of a saturated carbon | -117.2 |
| c1cc(-c2ccc(C3CCC3)cc2)ccn1 + O[N+](=O)[O-] (nitric acid) ⇌ O=[N+]([O-])c1cc(-c2ccncc2)ccc1C1CCC1 + O (water) | nitration of the aromatic ring with nitric acid | -118.4 |